Reaction enthalpies from bond strengths (computed, gas phase, 298.15 K, bond dissociation enthalpies in kcal/mol, ±0.5 kcal/mol):

N#Cc1ccc(C(=O)C(=O)c2ccncc2)cc1 + ClCl → N#Cc1ccc(C(=O)C(=O)Cl)cc1 + Clc1ccncc1: ΔH -22.9 kcal/mol
  broken: C-C in N#Cc1ccc(C(=O)C(=O)c2ccncc2)cc1 93.2, Cl-Cl in ClCl 57.8
  formed: C-Cl in N#Cc1ccc(C(=O)C(=O)Cl)cc1 77.9, C-Cl in Clc1ccncc1 96.0

CC(C)(C)n1cccn1 + C → CC + CC(C)n1cccn1: ΔH 5.4 kcal/mol
  broken: C-C in CC(C)(C)n1cccn1 82.9, C-H in C 104.7
  formed: C-C in CC 90.0, C-H in CC(C)n1cccn1 92.2

CC=CO[Si](C)(C)C + Br → CBr + C=CO[Si](C)(C)C: ΔH 7.0 kcal/mol
  broken: C-C in CC=CO[Si](C)(C)C 102.4, Br-H in Br 87.2
  formed: C-Br in CBr 70.2, C-H in C=CO[Si](C)(C)C 112.4

C#Cc1cncc(NC(C)=O)c1 + Cl → C#CCl + CC(=O)Nc1cccnc1: ΔH 19.8 kcal/mol
  broken: C-C in C#Cc1cncc(NC(C)=O)c1 139.4, Cl-H in Cl 103.0
  formed: C-Cl in C#CCl 109.6, C-H in CC(=O)Nc1cccnc1 113.0

C=C(C)NC(N)=O + OO → CO + C=C(O)NC(N)=O: ΔH -54.7 kcal/mol
  broken: C-C in C=C(C)NC(N)=O 97.2, O-O in OO 50.1
  formed: C-O in CO 91.8, C-O in C=C(O)NC(N)=O 110.2

O=[N+]([O-])c1cccc(NCC2CC2)c1 + CCl → C + O=[N+]([O-])c1cc(NCC2CC2)ccc1Cl: ΔH 2.0 kcal/mol
  broken: H-C in O=[N+]([O-])c1cccc(NCC2CC2)c1 116.4, C-Cl in CCl 83.6
  formed: H-C in C 104.7, C-Cl in O=[N+]([O-])c1cc(NCC2CC2)ccc1Cl 93.3